Calculated conformers (isolated molecules, atoms numbered as in the SMILES, hydrogens last, from a machine-learned potential, ±0.1 kcal/mol)

COC(=O)CN(C)c1ccc(CO[C@@H]2CCCO2)nc1

| conformer | shape | ΔE (kcal/mol) |
| --- | --- | --- |
| 1 | C1-O2-C3-O4 0°; O2-C3-C5-N6 -163°; C3-C5-N6-C7 -80°; C5-N6-C8-C9 -162°; C10-C11-C12-O13 31° | 0.00 |
| 2 | C1-O2-C3-O4 1°; O2-C3-C5-N6 -160°; C3-C5-N6-C7 -80°; C5-N6-C8-C9 18°; C10-C11-C12-O13 0° | 0.22 |
| 3 | C1-O2-C3-O4 -1°; O2-C3-C5-N6 162°; C3-C5-N6-C7 80°; C5-N6-C8-C9 -15°; C10-C11-C12-O13 4° | 0.23 |
| 4 | C1-O2-C3-O4 -1°; O2-C3-C5-N6 162°; C3-C5-N6-C7 80°; C5-N6-C8-C9 164°; C10-C11-C12-O13 -28° | 1.00 |
| 5 | C1-O2-C3-O4 1°; O2-C3-C5-N6 -168°; C3-C5-N6-C7 -79°; C5-N6-C8-C9 21°; C10-C11-C12-O13 75° | 1.54 |

COC(=O)CN(C)c1nnn(/C(=N/O)Oc2ccccc2)n1

| conformer | shape | ΔE (kcal/mol) |
| --- | --- | --- |
| 1 | C1-O2-C3-O4 0°; O2-C3-C5-N6 180°; C3-C5-N6-C7 73°; C5-N6-C8-N9 162°; N10-N11-C12-N13 47° | 0.00 |
| 2 | C1-O2-C3-O4 1°; O2-C3-C5-N6 179°; C3-C5-N6-C7 74°; C5-N6-C8-N9 -22°; N10-N11-C12-N13 50° | 0.93 |
| 3 | C1-O2-C3-O4 0°; O2-C3-C5-N6 178°; C3-C5-N6-C7 74°; C5-N6-C8-N9 164°; N10-N11-C12-N13 50° | 1.62 |
| 4 | C1-O2-C3-O4 -1°; O2-C3-C5-N6 16°; C3-C5-N6-C7 69°; C5-N6-C8-N9 -24°; N10-N11-C12-N13 52° | 1.83 |
| 5 | C1-O2-C3-O4 1°; O2-C3-C5-N6 -179°; C3-C5-N6-C7 73°; C5-N6-C8-N9 -22°; N10-N11-C12-N13 -157° | 1.91 |

COC(=O)CN(C)c1nocc1C(N)=O

| conformer | shape | ΔE (kcal/mol) |
| --- | --- | --- |
| 1 | C1-O2-C3-O4 -2°; O2-C3-C5-N6 159°; C3-C5-N6-C7 -79°; C5-N6-C8-N9 116°; C11-C12-C13-N14 162° | 0.00 |
| 2 | C1-O2-C3-O4 1°; O2-C3-C5-N6 -172°; C3-C5-N6-C7 74°; C5-N6-C8-N9 -21°; C11-C12-C13-N14 162° | 0.96 |
| 3 | C1-O2-C3-O4 0°; O2-C3-C5-N6 34°; C3-C5-N6-C7 73°; C5-N6-C8-N9 -115°; C11-C12-C13-N14 -163° | 1.66 |

COC(=O)CN([C@@H]1CC[C@@H]2CCCC[C@@H]2C1)[C@@H]1CCCN1

| conformer | shape | ΔE (kcal/mol) |
| --- | --- | --- |
| 1 | C1-O2-C3-O4 1°; O2-C3-C5-N6 -158°; C3-C5-N6-C7 78°; C5-N6-C7-C8 77°; C5-N6-C17-C18 -41° | 0.00 |
| 2 | C1-O2-C3-O4 0°; O2-C3-C5-N6 -160°; C3-C5-N6-C7 -130°; C5-N6-C7-C8 64°; C5-N6-C17-C18 64° | 0.10 |
| 3 | C1-O2-C3-O4 0°; O2-C3-C5-N6 -34°; C3-C5-N6-C7 -103°; C5-N6-C7-C8 -174°; C5-N6-C17-C18 61° | 0.71 |
| 4 | C1-O2-C3-O4 0°; O2-C3-C5-N6 180°; C3-C5-N6-C7 149°; C5-N6-C7-C8 44°; C5-N6-C17-C18 -92° | 0.92 |
| 5 | C1-O2-C3-O4 2°; O2-C3-C5-N6 115°; C3-C5-N6-C7 -59°; C5-N6-C7-C8 74°; C5-N6-C17-C18 56°; hydrogen bond N21-H···O4 2.04 Å | 0.98 |

COC(=O)CN([C@@H]1CC[C@@H]2CCCC[C@@H]2C1)[C@H]1CCCN1

| conformer | shape | ΔE (kcal/mol) |
| --- | --- | --- |
| 1 | C1-O2-C3-O4 2°; O2-C3-C5-N6 33°; C3-C5-N6-C7 -156°; C5-N6-C7-C8 80°; C5-N6-C17-C18 -153° | 0.00 |
| 2 | C1-O2-C3-O4 -1°; O2-C3-C5-N6 131°; C3-C5-N6-C7 -67°; C5-N6-C7-C8 -133°; C5-N6-C17-C18 45° | 2.11 |
| 3 | C1-O2-C3-O4 -2°; O2-C3-C5-N6 -70°; C3-C5-N6-C7 -60°; C5-N6-C7-C8 -137°; C5-N6-C17-C18 49° | 2.94 |
| 4 | C1-O2-C3-O4 1°; O2-C3-C5-N6 117°; C3-C5-N6-C7 -76°; C5-N6-C7-C8 90°; C5-N6-C17-C18 83° | 3.71 |
| 5 | C1-O2-C3-O4 -1°; O2-C3-C5-N6 174°; C3-C5-N6-C7 149°; C5-N6-C7-C8 63°; C5-N6-C17-C18 -15°; hydrogen bond N21-H···O4 2.28 Å | 3.99 |

COC(=O)CN(/C=N/O)c1cccc(N)c1

| conformer | shape | ΔE (kcal/mol) |
| --- | --- | --- |
| 1 | C1-O2-C3-O4 0°; O2-C3-C5-N6 -162°; C3-C5-N6-C7 75°; C5-N6-C7-N8 4°; C7-N8-O9-H23 177° | 0.00 |
| 2 | C1-O2-C3-O4 1°; O2-C3-C5-N6 167°; C3-C5-N6-C7 -72°; C5-N6-C7-N8 -3°; C7-N8-O9-H23 -176° | 0.28 |
| 3 | C1-O2-C3-O4 0°; O2-C3-C5-N6 168°; C3-C5-N6-C7 -76°; C5-N6-C7-N8 -7°; C7-N8-O9-H23 -177° | 0.31 |
| 4 | C1-O2-C3-O4 0°; O2-C3-C5-N6 169°; C3-C5-N6-C7 -73°; C5-N6-C7-N8 -3°; C7-N8-O9-H23 -176° | 0.57 |
| 5 | C1-O2-C3-O4 2°; O2-C3-C5-N6 16°; C3-C5-N6-C7 73°; C5-N6-C7-N8 5°; C7-N8-O9-H23 180° | 0.84 |